Proton affinities of O=S(=O)(O)OCCCCBr (calculated, gas phase, 298.15 K, ±0.02 eV)

ion formed: atom, proton affinity (eV)
O=S(O)(=[OH+])OCCCCBr: O, 8.132
O=S(=O)(O)[OH+]CCCCBr: O, 7.670
O=S(=O)([OH2+])OCCCCBr: O, 7.529